## Reaction energies (computed, gas phase, 298.15 K, ±3 kJ/mol)

reaction                                                                                     heat of reaction (kJ/mol)  Gibbs energy of reaction (kJ/mol)  log10 K
C1CC2SCNC2O1 + ClCl (chlorine) -> ClC12CCOC1NCS2 + Cl (hydrogen chloride)                    -122                       -120                               21.1
NCC=NC(=O)Cc1cccs1 + ClCl (chlorine) -> NCC=NC(=O)Cc1cc(Cl)cs1 + Cl (hydrogen chloride)      -115                       -112                               19.6
Cc1ccnc(Cc2ccccc2)c1 + ClCl (chlorine) -> Cc1ccnc(C(Cl)c2ccccc2)c1 + Cl (hydrogen chloride)  -117                       -114                               19.9
CN(C)c1sncc1C(O)(Cl)NN + C (methane) -> Cc1cnsc1N(C)C + NNC(O)Cl                             31                         17                                 -3.0
N#CC1COC(S)C1 + ClCl (chlorine) -> N#CC1(Cl)COC(S)C1 + Cl (hydrogen chloride)                -97                        -95                                16.6
C=CC1(P(C)C)CC1 + Br (hydrogen bromide) -> CC(Br)C1(P(C)C)CC1                                -68                        -20                                3.5